Calculated proton affinities of OCC1CN(O)CCO1 (gas phase, 298.15 K, machine-learned potential, ±2 kJ/mol):

ion formed,atom,proton affinity (kJ/mol)
OCC1C[NH+](O)CCO1,N,916.9
OCC1CN(O)CC[OH+]1,O,841.8